Distorted molecules, calculated forces (eV/Å, ±0.009) and positions (Å). Atoms in the order of the SMILES, hydrogens last

C[S@](=O)C[C@H](N=O)C(F)(F)F

Energy above the relaxed shape: 0.422 eV

Forces:
C1 -1.740 -1.017 1.075
S2 2.037 1.002 -1.239
O3 -1.642 -0.951 1.397
C4 2.808 0.667 -0.069
C5 -2.076 1.474 0.361
N6 1.632 0.739 1.921
O7 -1.425 -0.971 -1.914
C8 0.100 -0.970 -2.335
F9 0.285 0.340 0.292
F10 0.452 -0.094 0.732
F11 -0.853 0.408 1.227
H12 0.191 0.020 -0.073
H13 0.997 0.444 -1.063
H14 0.322 0.420 0.025
H15 -0.781 -0.841 -0.506
H16 -1.345 -0.394 0.972
H17 1.039 -0.278 -0.805

Positions:
C1 1.826 -1.601 1.354
S2 0.882 -1.344 -0.152
O3 1.887 -0.723 -1.147
C4 -0.079 0.077 0.465
C5 -0.539 0.839 -0.707
N6 -0.701 2.353 -0.462
O7 -0.010 2.784 0.467
C8 -1.923 0.455 -1.180
F9 -1.961 -0.862 -1.515
F10 -2.286 1.112 -2.310
F11 -2.855 0.643 -0.302
H12 2.471 -2.454 1.187
H13 1.086 -1.883 2.183
H14 2.363 -0.710 1.608
H15 0.638 0.750 1.031
H16 -0.826 -0.289 1.095
H17 0.089 0.815 -1.558

C=C(C#N)CO/C=C/C#N

Energy above the relaxed shape: 1.451 eV

Forces:
C1 -0.026 0.033 0.022
C2 -0.061 -0.136 0.076
C3 -0.005 -0.066 0.004
N4 0.012 0.040 -0.013
C5 0.241 -1.318 -0.346
O6 -0.271 -3.039 0.228
C7 5.986 8.036 -7.487
C8 -4.239 -0.891 5.506
C9 0.250 0.025 -0.328
N10 -0.003 -0.114 0.000
H11 0.003 0.010 -0.002
H12 0.018 0.003 -0.018
H13 0.016 0.014 -0.046
H14 0.020 0.012 -0.027
H15 -1.464 -2.699 1.796
H16 -0.479 0.091 0.634

Positions:
C1 1.316 -1.599 -1.765
C2 0.497 -1.722 -0.718
C3 0.088 -3.016 -0.250
N4 -0.270 -4.037 0.166
C5 -0.074 -0.577 0.066
O6 0.393 0.634 -0.495
C7 -0.102 1.590 0.193
C8 -0.831 1.870 1.159
C9 -1.163 3.166 1.650
N10 -1.439 4.214 2.058
H11 1.685 -2.473 -2.278
H12 1.615 -0.622 -2.109
H13 0.238 -0.651 1.113
H14 -1.167 -0.610 0.034
H15 0.384 2.636 -0.399
H16 -1.253 1.023 1.674